Calculated enthalpies of isomers of C10H18O3 (isolated molecules, 298.15 K, from a machine-learned potential, ±0.2 kcal/mol)

isomer: ΔH relative to the lowest isomer listed (kcal/mol)
CC(=O)O[C@H]1CO[C@H](C(C)(C)C)C1: 0.0
CC(=O)O[C@H]1CO[C@@H](C(C)(C)C)C1: 0.0